Conformers of CCO/C=C\c1ncc(C[C@H]2C[C@H]3O[C@H]3OCS2)o1, calculated (gas phase, atoms numbered as in the SMILES, hydrogens last, machine-learned potential, ±0.1 kcal/mol):

{"conformer": "1", "shape": "C1-C2-O3-C4 -81°; C2-O3-C4-C5 174°; C4-C5-C6-N7 164°; C8-C9-C10-C11 -131°; C9-C10-C11-C12 -73°", "energy_above_the_lowest_kcal_per_mol": 0.00}
{"conformer": "2", "shape": "C1-C2-O3-C4 -172°; C2-O3-C4-C5 -160°; C4-C5-C6-N7 -178°; C8-C9-C10-C11 98°; C9-C10-C11-C12 51°", "energy_above_the_lowest_kcal_per_mol": 0.08}
{"conformer": "3", "shape": "C1-C2-O3-C4 -79°; C2-O3-C4-C5 171°; C4-C5-C6-N7 177°; C8-C9-C10-C11 -117°; C9-C10-C11-C12 54°", "energy_above_the_lowest_kcal_per_mol": 0.56}
{"conformer": "4", "shape": "C1-C2-O3-C4 -179°; C2-O3-C4-C5 176°; C4-C5-C6-N7 -172°; C8-C9-C10-C11 129°; C9-C10-C11-C12 175°", "energy_above_the_lowest_kcal_per_mol": 2.52}